Computed electron affinities of radicals (isolated molecules, 298.15 K, ±0.03 eV)

| radical | anion | electron affinity (eV) |
| --- | --- | --- |
| COc1ccc(C(=O)C[CH]C(=O)[SiH3])cc1 | COc1ccc(C(=O)C[CH-]C(=O)[SiH3])cc1 | 2.712 |